Reaction enthalpies from bond strengths, calculated (gas phase, 298.15 K, bond dissociation enthalpies in kJ/mol, ±2 kJ/mol):

O=CC=CC(O)[N+](=O)[O-] + CCl (chloromethane) → CC=O (acetaldehyde) + O=[N+]([O-])C(O)C=CCl: ΔH 4.1 kJ/mol
  broken: C-C in O=CC=CC(O)[N+](=O)[O-] 404.5, C-Cl in CCl (chloromethane) 349.7
  formed: C-C in CC=O (acetaldehyde) 353.0, C-Cl in O=[N+]([O-])C(O)C=CCl 397.1